Cube of single atoms of Br and K, K16Br2, calculated

Start (Å):
K (3.05, -0.06, 0.03); K (6.09, -0.13, -0.01); K (6.55, 2.73, 0.02); K (6.48, 5.84, -0.01); K (4.14, 6.48, 0.07); K (1.01, 6.50, -0.01); K (0.03, 4.33, 0.03); K (-0.09, -0.03, 4.83); K (4.46, 0.01, 6.45); K (6.58, 1.07, 6.45); K (6.52, 4.14, 6.41); K (5.72, 6.44, 6.37); K (2.65, 6.52, 6.49); K (0.02, 6.10, 6.41); K (-0.06, 2.99, 6.54); Br (6.45, -0.12, 3.20); K (6.49, 6.57, 3.26); Br (-0.05, 6.57, 3.32)

Relaxed: K16Br2
Energy released: 329 kcal/mol, ±2%

Heated to 2200 K, 1.5 ps at each temperature: K10Br2, K3 and 3 K

---

House of single atoms of H, H16

Start (Å):
H (-2.46, 0.05, 0.04); H (-1.30, -0.01, 0.07); H (-0.26, -0.00, -0.00); H (0.99, 0.03, -0.00); H (2.29, -0.01, -0.02); H (2.46, 0.85, -0.12); H (2.47, 1.99, 0.09); H (2.43, 3.25, -0.08); H (1.68, 4.05, 0.03); H (0.96, 5.00, 0.07); H (0.16, 5.84, -0.01); H (-0.72, 5.26, -0.01); H (-1.54, 4.36, -0.02); H (-2.39, 3.53, 0.03); H (-2.56, 2.36, -0.04); H (-2.62, 1.06, 0.06)

Relaxed: 8 H2 (hydrogen)
Energy released: 1230 kJ/mol, ±2%

Relaxed positions (Å):
H (-1.99, -0.13, 0.21); H (-1.79, -0.84, 0.12); H (0.35, -2.65, 0.17); H (0.04, -3.32, 0.06); H (2.23, 0.51, -0.06); H (2.92, 0.36, 0.15); H (4.65, 3.34, -0.19); H (3.96, 3.41, 0.07); H (3.43, 6.63, -0.05); H (3.02, 7.25, -0.05); H (-0.39, 6.53, 0.01); H (-1.12, 6.44, -0.06); H (-3.10, 4.28, -0.26); H (-3.13, 3.54, -0.33); H (-4.94, 1.44, 0.19); H (-4.57, 0.81, 0.10)

---

Spring of single atoms of Cl, Na and O, Na8Cl8O9

Start (Å):
O (3.64, 0.02, 0.04); Na (2.93, 2.12, 0.42); Cl (1.00, 3.44, 1.06); O (-1.31, 3.35, 1.43); Na (-3.02, 1.95, 1.99); Cl (-3.62, -0.25, 2.35); O (-2.71, -2.49, 2.90); Na (-0.72, -3.67, 3.44); Cl (1.61, -3.33, 4.01); O (3.28, -1.65, 4.50); Na (3.64, 0.57, 4.96); Cl (2.60, 2.58, 5.55); O (0.40, 3.53, 6.02); Na (-1.78, 3.18, 6.36); Cl (-3.43, 1.37, 6.86); O (-3.41, -0.94, 7.34); Na (-2.29, -2.97, 7.87); Cl (0.03, -3.78, 8.42); O (2.17, -2.94, 8.91); Na (3.43, -1.09, 9.40); Cl (3.43, 1.17, 10.02); O (1.98, 3.03, 10.42); Na (-0.26, 3.63, 10.86); Cl (-2.45, 2.82, 11.41); O (-3.73, 0.83, 11.86)

Relaxed: Na8Cl8O9
Energy released: 15.7 eV, ±2%

Heated to 2200 K, 1.5 ps at each temperature: Na4Cl4O3, Na4Cl4O, 2 O2 and O